Enthalpies of isomers (calculated, isolated molecules, 298.15 K)

**C7H12N2 (±0.018 eV)**

isomer: relative enthalpy (eV)
- Cc1c[nH]c(C(C)C)n1: 0.000
- CC(C)(C)n1ccnc1: 0.327
- CC(C)c1ccc(N)[nH]1: 0.396
- C[C@H]1CCC[C@H](C#N)N1: 0.460
- C=C(C)[C@](N)(C#N)CC: 1.012
- C#CCC/C(CN)=N\C: 2.768

**C10H12ClN (±0.01 eV)**

- Cc1ccc([C@H]2C[N@]2CCl)cc1: 0.000
- Cc1ccc([C@H]2C[N@@]2CCl)cc1: 0.224

**C16H17ClN2O (±0.013 eV)**

- Cl[C@H]1CCCCC[C@H](C#Cc2cnc3cnoc3c2)C1: 0.000
- Cl[C@H]1CCCCC[C@@H](C#Cc2cnc3cnoc3c2)C1: 0.065

**C15H20BrN2OP (±0.013 eV)**

- CC[C@]1(Oc2cc(Br)ccc2[P@@](C)CC#N)C[C@H]1CN: 0.000
- CC[C@]1(Oc2cc(Br)ccc2[P@](C)CC#N)C[C@H]1CN: 0.016
- CC[C@]1(Oc2cc(Br)ccc2[P@@](C)CC#N)C[C@@H]1CN: 0.062
- CC[C@]1(Oc2cc(Br)ccc2[P@](C)CC#N)C[C@@H]1CN: 0.063

**C9H10N2 (±0.02 eV)**

- C=C/C=N/c1ccc(N)cc1: 0.000
- C=C/C=N/Cc1ccncc1: 0.422
- N/N=C/C=C/c1ccccc1: 0.571
- C=C[C@H](C#CC)N/C=C\C#N: 2.160
- C#C/C=C\N[C@H](C=C)CC#N: 2.229

**C2H3BrN2O2 (±0.007 eV)**

- O=[N+]([O-])N/C=C\Br: 0.000
- O=[N+]([O-])N/C=C/Br: 0.159